Geometry, computed (isolated molecules, Å, at the energy minimum):

20
C6H10ClNO2
N -1.03 -0.33 -0.42
H -0.80 1.46 -1.43
H -0.86 0.02 -2.46
C -0.10 -2.37 -1.35
H -1.53 1.28 0.78
C -0.49 0.43 -1.52
H 0.22 0.67 2.59
H 0.61 0.40 -1.55
Cl 0.06 -4.09 -1.25
H 2.81 2.36 0.81
O 2.42 1.54 1.13
H 0.33 -1.94 -2.24
H -1.66 -0.30 1.54
O 0.59 2.68 0.52
C 1.08 1.68 0.99
H -1.13 -2.22 0.46
C 0.33 0.49 1.52
H 0.94 -0.40 1.40
C -1.05 0.31 0.88
C -0.75 -1.69 -0.40
SMILES: CN(/C=C/Cl)CCC(=O)O

20
C6H10ClNO2
Cl 1.46 2.64 1.10
C 0.53 1.61 2.14
H 1.88 0.27 0.02
H 0.51 -2.40 1.39
C -0.79 -0.03 -2.11
C 0.33 0.68 -1.41
H -0.03 1.62 -1.00
C -0.33 -1.81 1.00
N 0.04 -0.42 0.78
C 0.96 -0.19 -0.33
C 0.02 0.40 1.88
H 1.08 0.93 -2.17
O -1.59 0.83 -2.78
O -0.98 -1.22 -2.12
H -0.66 -2.24 0.07
H -0.55 -0.02 2.70
H -1.14 -1.86 1.72
H 0.32 2.07 3.10
H -2.26 0.30 -3.22
H 1.21 -1.16 -0.76
SMILES: CN(/C=C\Cl)CCC(=O)O

22
C7H11F2NO
C 1.17 0.72 0.45
H -0.21 -1.49 0.97
C -0.29 0.69 0.85
H 3.38 -0.68 0.21
F -3.97 0.08 2.18
H 1.24 1.07 -2.22
O -0.89 1.72 1.09
H -3.02 1.09 0.75
H 3.39 0.56 -1.06
N 1.49 -0.26 -0.57
H 1.08 -0.67 -2.58
C -0.90 -0.66 0.97
H 1.74 0.48 1.35
H -0.21 0.17 -1.72
C -2.21 -0.92 1.04
C -3.32 0.08 0.98
C 0.87 0.10 -1.84
C 2.93 -0.38 -0.73
H 1.41 1.75 0.16
F -4.23 -0.35 0.05
H -2.56 -1.94 1.12
H 3.14 -1.15 -1.47
SMILES: CN(C)CC(=O)/C=C\C(F)F

36
C13H14N4O4S
H -3.39 0.83 -4.21
S -0.62 2.53 1.92
H 1.06 -3.68 -0.81
H -1.74 4.55 1.25
C 3.70 -2.22 1.55
O 1.87 -1.84 -1.27
H 4.55 -0.28 1.66
C -1.95 3.49 1.11
N 1.00 0.35 2.81
H 4.10 -2.68 2.44
C -0.27 -0.06 0.85
C -2.81 0.27 -3.48
N 3.33 -0.63 0.05
N 2.87 -2.76 0.69
C -1.56 1.62 -0.36
H 1.98 0.41 4.39
C -1.32 -0.59 -1.29
H -2.96 3.22 -0.80
H -1.88 -0.07 -3.94
C 0.57 -0.50 1.96
C -1.81 0.71 -1.38
H 0.82 -1.55 2.03
O 1.80 -0.30 3.78
H -2.89 3.24 1.61
H -1.53 -1.33 -2.05
H -1.26 3.65 -0.93
H 0.26 -2.67 -2.07
O -0.08 -2.24 -0.07
C 2.68 -1.75 -0.19
H -3.38 -0.58 -3.13
N 4.00 -0.97 1.18
C -1.98 3.07 -0.35
C 0.76 -2.68 -1.10
C -0.81 1.23 0.75
C -0.56 -0.95 -0.19
O -2.55 1.18 -2.42
SMILES: COc1cc(OCOc2nc[nH]n2)c(/C=N/O)c2c1CCS2

23
C6H14N2O
H 0.86 0.84 1.53
H 0.31 3.62 0.53
H 1.84 2.75 0.27
C -0.11 1.08 1.08
C -0.43 -3.39 0.35
C 0.71 0.76 -1.13
H -0.16 -3.30 1.41
H -1.09 -0.27 -1.67
N 0.06 1.70 -0.23
C -0.94 -0.18 0.96
N -0.25 -1.11 0.07
H -0.62 1.79 1.73
O -1.12 -2.23 -0.09
C 0.82 2.93 -0.13
H -1.93 0.06 0.57
H -1.12 -4.22 0.22
H 0.92 3.38 -1.11
H -1.04 -0.66 1.93
H 0.81 1.22 -2.11
H 0.47 -3.56 -0.23
C -0.11 -0.51 -1.25
H 1.72 0.50 -0.77
H 0.39 -1.23 -1.90
SMILES: CON1CCN(C)CC1

26
C11H12O3
H -0.45 -3.11 -1.99
C 0.72 4.86 -0.39
C -0.18 -3.47 -1.00
O -2.08 -1.25 1.29
O 1.60 2.87 0.11
C 0.92 -4.22 -0.86
C -0.34 1.42 0.36
H -2.09 -3.39 -0.05
H 1.53 -4.49 -1.71
H -1.40 4.10 -0.30
H -0.73 -3.49 1.07
C 0.23 -0.98 0.65
H 1.59 0.60 0.95
O -1.56 1.30 0.32
C -1.07 -3.05 0.13
H 1.22 -4.59 0.11
H 0.64 5.91 -0.63
C 0.58 0.32 0.69
C -0.34 3.93 -0.22
H 1.00 -1.70 0.91
C 1.87 4.16 -0.18
C 0.24 2.73 0.08
H 2.91 4.44 -0.20
H -1.44 -1.08 -0.67
C -1.12 -1.53 0.28
H -2.23 -0.30 1.23
SMILES: C=CC[C@@H](O)/C=C\C(=O)c1ccco1